Reaction enthalpies from bond strengths, calculated (gas phase, 298.15 K, bond dissociation enthalpies in kJ/mol, machine-learned potential, ±2 kJ/mol):

CCC1CCC(N)C1 + methane, C → ethane, CC + CC1CCC(N)C1: ΔH 11 kJ/mol
  broken: C-C in CCC1CCC(N)C1 373, C-H in methane, C 438
  formed: C-C in ethane, CC 377, C-H in CC1CCC(N)C1 423

CSCC#CCCN + hydrogen sulfide, S → methanethiol, CS + NCCC#CCS: ΔH 18 kJ/mol
  broken: C-S in CSCC#CCCN 315, S-H in hydrogen sulfide, S 380
  formed: C-S in methanethiol, CS 311, S-H in NCCC#CCS 366